Computed bond strengths (isolated molecules, 298.15 K, some bonds left out, from a machine-learned potential, ±0.02 eV)

**CP(C)C1CCC(c2ccc([N+](=O)[O-])cc2)C1=O**

bond: radicals formed, bond dissociation enthalpy (eV)
C-P: C[P]C + O=C1[CH]CCC1c1ccc([N+](=O)[O-])cc1, 2.884
C-P: methyl radical ([CH3]) + C[P]C1CCC(c2ccc([N+](=O)[O-])cc2)C1=O, 3.187
C-H: CP(C)C1CC[C](c2ccc([N+](=O)[O-])cc2)C1=O + hydrogen atom ([H]), 3.491
C-H: CP(C)[C]1CCC(c2ccc([N+](=O)[O-])cc2)C1=O + hydrogen atom ([H]), 3.731
C-C: CP(C)C1CC[CH]C1=O + O=[N+]([O-])c1cc[c]cc1, 4.141
C-H: [CH2]P(C)C1CCC(c2ccc([N+](=O)[O-])cc2)C1=O + hydrogen atom ([H]), 4.244
C-H: CP(C)C1[CH]CC(c2ccc([N+](=O)[O-])cc2)C1=O + hydrogen atom ([H]), 4.251
C-H: CP(C)C1C[CH]C(c2ccc([N+](=O)[O-])cc2)C1=O + hydrogen atom ([H]), 4.272
C-H: CP(C)C1CCC(c2[c]cc([N+](=O)[O-])cc2)C1=O + hydrogen atom ([H]), 4.893
C-H: CP(C)C1CCC(c2c[c]c([N+](=O)[O-])cc2)C1=O + hydrogen atom ([H]), 5.007

**CP(C)C1CCCC1=O**

C-P: C[P]C + O=C1[CH]CCC1, 2.833
C-P: methyl radical ([CH3]) + C[P]C1CCCC1=O, 3.170
C-H: CP(C)[C]1CCCC1=O + hydrogen atom ([H]), 3.719
C-H: CP(C)C1CC[CH]C1=O + hydrogen atom ([H]), 3.974
C-H: CP(C)C1[CH]CCC1=O + hydrogen atom ([H]), 4.206
C-H: CP(C)C1C[CH]CC1=O + hydrogen atom ([H]), 4.232
C-H: [CH2]P(C)C1CCCC1=O + hydrogen atom ([H]), 4.236